# Conformers, computed (gas phase, atoms numbered as in the SMILES, hydrogens last, from a machine-learned potential, ±0.1 kcal/mol)

## COC(=O)CC(=O)N(C)Cc1ccc(Cl)cc1

{"conformer": "1", "shape": "C1-O2-C3-O4 1°; O2-C3-C5-C6 32°; C3-C5-C6-O7 -114°; C5-C6-N8-C9 -10°; C6-N8-C10-C11 94°", "energy_above_the_lowest_kcal_per_mol": 0.00}
{"conformer": "2", "shape": "C1-O2-C3-O4 -1°; O2-C3-C5-C6 -169°; C3-C5-C6-O7 110°; C5-C6-N8-C9 0°; C6-N8-C10-C11 103°", "energy_above_the_lowest_kcal_per_mol": 0.69}
{"conformer": "3", "shape": "C1-O2-C3-O4 0°; O2-C3-C5-C6 -156°; C3-C5-C6-O7 107°; C5-C6-N8-C9 0°; C6-N8-C10-C11 103°", "energy_above_the_lowest_kcal_per_mol": 0.74}
{"conformer": "4", "shape": "C1-O2-C3-O4 0°; O2-C3-C5-C6 -139°; C3-C5-C6-O7 94°; C5-C6-N8-C9 -177°; C6-N8-C10-C11 -90°", "energy_above_the_lowest_kcal_per_mol": 1.12}
{"conformer": "5", "shape": "C1-O2-C3-O4 5°; O2-C3-C5-C6 85°; C3-C5-C6-O7 -1°; C5-C6-N8-C9 -12°; C6-N8-C10-C11 94°", "energy_above_the_lowest_kcal_per_mol": 1.21}

## COC(=O)CC(=O)N(C)Cc1ccncc1

{"conformer": "1", "shape": "C1-O2-C3-O4 -1°; O2-C3-C5-C6 -175°; C3-C5-C6-O7 104°; C5-C6-N8-C9 11°; C6-N8-C10-C11 -102°", "energy_above_the_lowest_kcal_per_mol": 0.00}
{"conformer": "2", "shape": "C1-O2-C3-O4 0°; O2-C3-C5-C6 32°; C3-C5-C6-O7 -114°; C5-C6-N8-C9 -11°; C6-N8-C10-C11 94°", "energy_above_the_lowest_kcal_per_mol": 0.30}
{"conformer": "3", "shape": "C1-O2-C3-O4 0°; O2-C3-C5-C6 -37°; C3-C5-C6-O7 115°; C5-C6-N8-C9 10°; C6-N8-C10-C11 -98°", "energy_above_the_lowest_kcal_per_mol": 0.33}
{"conformer": "4", "shape": "C1-O2-C3-O4 0°; O2-C3-C5-C6 -160°; C3-C5-C6-O7 108°; C5-C6-N8-C9 1°; C6-N8-C10-C11 102°", "energy_above_the_lowest_kcal_per_mol": 0.98}
{"conformer": "5", "shape": "C1-O2-C3-O4 5°; O2-C3-C5-C6 84°; C3-C5-C6-O7 1°; C5-C6-N8-C9 -11°; C6-N8-C10-C11 95°", "energy_above_the_lowest_kcal_per_mol": 1.53}

## COC(=O)CN(C)C(=O)CC(=O)O

{"conformer": "1", "shape": "C1-O2-C3-O4 1°; O2-C3-C5-N6 176°; C3-C5-N6-C7 81°; C5-N6-C8-O9 -9°; N6-C8-C10-C11 173°; hydrogen bond O13-H···O9 1.66 Å", "energy_above_the_lowest_kcal_per_mol": 0.00}
{"conformer": "2", "shape": "C1-O2-C3-O4 1°; O2-C3-C5-N6 -166°; C3-C5-N6-C7 82°; C5-N6-C8-O9 168°; N6-C8-C10-C11 -173°; hydrogen bond O13-H···O9 1.65 Å", "energy_above_the_lowest_kcal_per_mol": 0.88}
{"conformer": "3", "shape": "C1-O2-C3-O4 2°; O2-C3-C5-N6 6°; C3-C5-N6-C7 -86°; C5-N6-C8-O9 7°; N6-C8-C10-C11 -180°; hydrogen bond O13-H···O9 1.66 Å", "energy_above_the_lowest_kcal_per_mol": 1.42}
{"conformer": "4", "shape": "C1-O2-C3-O4 -2°; O2-C3-C5-N6 -179°; C3-C5-N6-C7 -90°; C5-N6-C8-O9 13°; N6-C8-C10-C11 67°; hydrogen bond O13-H···O4 1.89 Å", "energy_above_the_lowest_kcal_per_mol": 2.30}

## COC(=O)CN(C)C(=O)CC=O

{"conformer": "1", "shape": "C1-O2-C3-O4 1°; O2-C3-C5-N6 175°; C3-C5-N6-C7 82°; C5-N6-C8-O9 -9°; N6-C8-C10-C11 -80°", "energy_above_the_lowest_kcal_per_mol": 0.00}
{"conformer": "2", "shape": "C1-O2-C3-O4 4°; O2-C3-C5-N6 -171°; C3-C5-N6-C7 75°; C5-N6-C8-O9 162°; N6-C8-C10-C11 81°", "energy_above_the_lowest_kcal_per_mol": 0.07}
{"conformer": "3", "shape": "C1-O2-C3-O4 -1°; O2-C3-C5-N6 -175°; C3-C5-N6-C7 -80°; C5-N6-C8-O9 10°; N6-C8-C10-C11 -177°", "energy_above_the_lowest_kcal_per_mol": 0.44}
{"conformer": "4", "shape": "C1-O2-C3-O4 -1°; O2-C3-C5-N6 -173°; C3-C5-N6-C7 -80°; C5-N6-C8-O9 10°; N6-C8-C10-C11 -174°", "energy_above_the_lowest_kcal_per_mol": 0.76}
{"conformer": "5", "shape": "C1-O2-C3-O4 1°; O2-C3-C5-N6 175°; C3-C5-N6-C7 84°; C5-N6-C8-O9 -4°; N6-C8-C10-C11 70°", "energy_above_the_lowest_kcal_per_mol": 1.28}

## COC(=O)CN(C)C(=O)CCO

{"conformer": "1", "shape": "C1-O2-C3-O4 -1°; O2-C3-C5-N6 -174°; C3-C5-N6-C7 -80°; C5-N6-C8-O9 9°; N6-C8-C10-C11 180°; hydrogen bond O12-H···O9 2.08 Å", "energy_above_the_lowest_kcal_per_mol": 0.00}
{"conformer": "2", "shape": "C1-O2-C3-O4 0°; O2-C3-C5-N6 -4°; C3-C5-N6-C7 -82°; C5-N6-C8-O9 -169°; N6-C8-C10-C11 -178°; hydrogen bond O12-H···O9 2.07 Å", "energy_above_the_lowest_kcal_per_mol": 1.85}
{"conformer": "3", "shape": "C1-O2-C3-O4 1°; O2-C3-C5-N6 172°; C3-C5-N6-C7 80°; C5-N6-C8-O9 -12°; N6-C8-C10-C11 90°", "energy_above_the_lowest_kcal_per_mol": 3.81}
{"conformer": "4", "shape": "C1-O2-C3-O4 -1°; O2-C3-C5-N6 -174°; C3-C5-N6-C7 -80°; C5-N6-C8-O9 10°; N6-C8-C10-C11 -176°", "energy_above_the_lowest_kcal_per_mol": 3.96}

## COC(=O)CN(C)C(=O)CCl

{"conformer": "1", "shape": "C1-O2-C3-O4 1°; O2-C3-C5-N6 173°; C3-C5-N6-C7 81°; C5-N6-C8-O9 -7°; N6-C8-C10-Cl11 67°", "energy_above_the_lowest_kcal_per_mol": 0.00}
{"conformer": "2", "shape": "C1-O2-C3-O4 -1°; O2-C3-C5-N6 163°; C3-C5-N6-C7 -81°; C5-N6-C8-O9 -168°; N6-C8-C10-Cl11 69°", "energy_above_the_lowest_kcal_per_mol": 0.66}
{"conformer": "3", "shape": "C1-O2-C3-O4 1°; O2-C3-C5-N6 171°; C3-C5-N6-C7 82°; C5-N6-C8-O9 -7°; N6-C8-C10-Cl11 -77°", "energy_above_the_lowest_kcal_per_mol": 0.76}
{"conformer": "4", "shape": "C1-O2-C3-O4 3°; O2-C3-C5-N6 -2°; C3-C5-N6-C7 -81°; C5-N6-C8-O9 8°; N6-C8-C10-Cl11 75°", "energy_above_the_lowest_kcal_per_mol": 1.38}
{"conformer": "5", "shape": "C1-O2-C3-O4 2°; O2-C3-C5-N6 0°; C3-C5-N6-C7 -82°; C5-N6-C8-O9 4°; N6-C8-C10-Cl11 -68°", "energy_above_the_lowest_kcal_per_mol": 1.46}